Reaction thermochemistry (calculated, isolated molecules, 298.15 K, ±0.7 kcal/mol)

reaction: type; reaction enthalpy (kcal/mol)
- N#CC1CC(C(=O)O)CCC1=O + methanol (CO) → COC1(O)CCC(C(=O)O)CC1C#N: addition of methanol to the carbonyl group; -11.9
- N#CC1CC(C(=O)O)CCC1=O + water (O) → N#CC1CC(C(=O)O)CCC1(O)O: hydration of the carbonyl group; -9.3
- N#CC1CC(C(=O)O)CCC1=O + hydroxylamine (NO) → N#CC1CC(C(=O)O)CCC1=NO + water (O): oxime formation; -12.3
- N#CC1CC(C(=O)O)CCC1=O + methane (C) → CC1CCC(=O)C(C#N)C1 + formic acid (O=CO): exchange of groups with methane; 7.5